Conformers (computed, isolated molecules, atoms numbered as in the SMILES, hydrogens last, ±0.4 kJ/mol):

**CC(=O)Oc1cccc2ccc(S(C)(=O)=O)cc12**

| conformer | shape | ΔE (kJ/mol) |
| --- | --- | --- |
| 1 | C1-C2-O4-C5 -177°; C2-O4-C5-C6 -106°; C11-C12-S13-C14 85° | 0.00 |
| 2 | C1-C2-O4-C5 -178°; C2-O4-C5-C6 -60°; C11-C12-S13-C14 80° | 2.31 |
| 3 | C1-C2-O4-C5 -178°; C2-O4-C5-C6 -66°; C11-C12-S13-C14 -83° | 2.42 |
| 4 | C1-C2-O4-C5 178°; C2-O4-C5-C6 97°; C11-C12-S13-C14 80° | 2.47 |

**CC(=O)c1ccc2cccc(C#N)c2c1**

| conformer | shape | ΔE (kJ/mol) |
| --- | --- | --- |
| 1 | C1-C2-C4-C5 180° | 0.00 |
| 2 | C1-C2-C4-C5 -1° | 7.31 |

**CC(=O)c1ccc2cccc(C(C)=O)c2c1**

| conformer | shape | ΔE (kJ/mol) |
| --- | --- | --- |
| 1 | C1-C2-C4-C5 177°; C10-C11-C12-C13 21° | 0.00 |
| 2 | C1-C2-C4-C5 4°; C10-C11-C12-C13 27° | 9.64 |
| 3 | C1-C2-C4-C5 179°; C10-C11-C12-C13 135° | 10.62 |
| 4 | C1-C2-C4-C5 -2°; C10-C11-C12-C13 -137° | 11.87 |

**CC(=O)c1ccc2cccc(C(N)=O)c2c1**

| conformer | shape | ΔE (kJ/mol) |
| --- | --- | --- |
| 1 | C1-C2-C4-C5 177°; C10-C11-C12-N13 38°; C11-C12-N13-H25 175° | 0.00 |
| 2 | C1-C2-C4-C5 -178°; C10-C11-C12-N13 -135°; C11-C12-N13-H25 167° | 6.72 |
| 3 | C1-C2-C4-C5 8°; C10-C11-C12-N13 42°; C11-C12-N13-H25 21° | 9.41 |
| 4 | C1-C2-C4-C5 7°; C10-C11-C12-N13 138°; C11-C12-N13-H25 -10° | 9.53 |

**CC(=O)c1ccc2cccc(C)c2c1**

| conformer | shape | ΔE (kJ/mol) |
| --- | --- | --- |
| 1 | C1-C2-C4-C5 179° | 0.00 |
| 2 | C1-C2-C4-C5 0° | 1.75 |

**CC(=O)c1ccc2cccc(C3CC3)c2c1**

| conformer | shape | ΔE (kJ/mol) |
| --- | --- | --- |
| 1 | C1-C2-C4-C5 -180°; C10-C11-C12-C13 -34° | 0.00 |
| 2 | C1-C2-C4-C5 -2°; C10-C11-C12-C13 32° | 2.58 |
| 3 | C1-C2-C4-C5 -178°; C10-C11-C12-C13 -142° | 15.60 |